Conformers of CC(=O)OC[C@@H](O)[C@@H](C)O, calculated (gas phase, atoms numbered as in the SMILES, hydrogens last, from a machine-learned potential, ±0.4 kJ/mol):

| conformer | shape | ΔE (kJ/mol) |
| --- | --- | --- |
| 1 | C1-C2-O4-C5 175°; C2-O4-C5-C6 74°; O4-C5-C6-O7 -90°; C5-C6-O7-H17 38°; C5-C6-C8-C9 60°; hydrogen bond O7-H···O3 1.88 Å; hydrogen bond O10-H···O7 2.18 Å | 0.00 |
| 2 | C1-C2-O4-C5 -174°; C2-O4-C5-C6 -77°; O4-C5-C6-O7 91°; C5-C6-O7-H17 -36°; C5-C6-C8-C9 176°; hydrogen bond O7-H···O3 1.87 Å | 0.54 |
| 3 | C1-C2-O4-C5 -176°; C2-O4-C5-C6 72°; O4-C5-C6-O7 -90°; C5-C6-O7-H17 29°; C5-C6-C8-C9 158°; hydrogen bond O7-H···O3 1.87 Å | 1.92 |
| 4 | C1-C2-O4-C5 -179°; C2-O4-C5-C6 178°; O4-C5-C6-O7 59°; C5-C6-O7-H17 -57°; C5-C6-C8-C9 64°; hydrogen bond O10-H···O7 2.18 Å | 5.23 |
| 5 | C1-C2-O4-C5 179°; C2-O4-C5-C6 179°; O4-C5-C6-O7 58°; C5-C6-O7-H17 -47°; C5-C6-C8-C9 173° | 6.08 |